Bonds broken and formed (calculated, isolated molecules, 298.15 K, bond dissociation enthalpies in kJ/mol, ±2 kJ/mol)

COC(=O)CNCCN + O (water) -> COC(=O)O + CNCCN: ΔH 1.5 kJ/mol
  broken: C-C in COC(=O)CNCCN 356.6, O-H in O (water) 496.4
  formed: C-O in COC(=O)O 468.3, C-H in CNCCN 383.2